Bond lengths and angles (computed, gas phase, atoms numbered as in the SMILES, hydrogens last):

**C=Cc1cc(CCCO[C@@H]2C[C@@H]3CN[C@H]3CN2)cc(Br)c1SCC**

bond,length (Å)
C1=C2,1.336
C2-C3,1.471
C3:C4,1.396
C4:C5,1.390
C5-C6,1.502
C6-C7,1.529
C7-C8,1.511
C8-O9,1.422
O9-C10,1.401
C10-C11,1.537
C11-C12,1.507
C12-C13,1.538
C13-N14,1.500
N14-C15,1.482
C15-C16,1.511
C16-N17,1.475
C5:C18,1.392
C18:C19,1.388
C19-Br20,1.890
C19:C21,1.400
C21-S22,1.769
S22-C23,1.816
C23-C24,1.517
C21:C3,1.411
N17-C10,1.469
C15-C12,1.518
C1-H25,1.080
C1-H26,1.082
C2-H27,1.083
C4-H28,1.083
C6-H29,1.090
C6-H30,1.092
C7-H31,1.092
C7-H32,1.092
C8-H33,1.093
C8-H34,1.095
C10-H35,1.100
C11-H36,1.090
C11-H37,1.092
C12-H38,1.094
C13-H39,1.094
C13-H40,1.087
N14-H41,1.012
C15-H42,1.101
C16-H43,1.089
C16-H44,1.091
N17-H45,1.015
C18-H46,1.081
C23-H47,1.090
C23-H48,1.089
C24-H49,1.090
C24-H50,1.090
C24-H51,1.088

angle,value (degrees)
C1-C2-C3,124.6
C2-C3-C4,119.9
C2-C3-C21,120.6
C4-C3-C21,119.5
C3-C4-C5,122.0
C4-C5-C6,121.2
C4-C5-C18,118.5
C6-C5-C18,120.3
C5-C6-C7,111.9
C6-C7-C8,112.1
C7-C8-O9,108.0
C8-O9-C10,113.6
O9-C10-C11,107.7
O9-C10-N17,108.6

**C=Cc1cc(CCCO[C@@H]2C[C@H]3CN[C@@H]3CN2)cc(Br)c1SCC**

bond,length (Å)
C1=C2,1.335
C2-C3,1.472
C3:C4,1.398
C4:C5,1.389
C5-C6,1.507
C6-C7,1.531
C7-C8,1.516
C8-O9,1.410
O9-C10,1.432
C10-C11,1.537
C11-C12,1.508
C12-C13,1.538
C13-N14,1.502
N14-C15,1.482
C15-C16,1.508
C16-N17,1.474
C5:C18,1.394
C18:C19,1.387
C19-Br20,1.892
C19:C21,1.401
C21-S22,1.769
S22-C23,1.816
C23-C24,1.518
C21:C3,1.410
N17-C10,1.446
C15-C12,1.517
C1-H25,1.082
C1-H26,1.080
C2-H27,1.081
C4-H28,1.082
C6-H29,1.089
C6-H30,1.093
C7-H31,1.091
C7-H32,1.092
C8-H33,1.098
C8-H34,1.095
C10-H35,1.095
C11-H36,1.090
C11-H37,1.089
C12-H38,1.091
C13-H39,1.094
C13-H40,1.088
N14-H41,1.013
C15-H42,1.098
C16-H43,1.097
C16-H44,1.090
N17-H45,1.008
C18-H46,1.081
C23-H47,1.089
C23-H48,1.090
C24-H49,1.090
C24-H50,1.089
C24-H51,1.092

angle,value (degrees)
C1-C2-C3,123.7
C2-C3-C4,119.4
C2-C3-C21,121.3
C4-C3-C21,119.3
C3-C4-C5,122.5
C4-C5-C6,120.2
C4-C5-C18,118.2
C6-C5-C18,121.6
C5-C6-C7,115.3
C6-C7-C8,113.2
C7-C8-O9,108.4
C8-O9-C10,114.0
O9-C10-C11,104.6
O9-C10-N17,115.1

**C=Cc1cc(CCCO[C@@H]2C[C@H]3CN[C@H]3CN2)cc(Br)c1SCC**

bond,length (Å)
C1=C2,1.336
C2-C3,1.472
C3:C4,1.394
C4:C5,1.391
C5-C6,1.505
C6-C7,1.535
C7-C8,1.519
C8-O9,1.423
O9-C10,1.401
C10-C11,1.518
C11-C12,1.517
C12-C13,1.542
C13-N14,1.486
N14-C15,1.484
C15-C16,1.535
C16-N17,1.461
C5:C18,1.391
C18:C19,1.390
C19-Br20,1.892
C19:C21,1.397
C21-S22,1.768
S22-C23,1.817
C23-C24,1.519
C21:C3,1.413
N17-C10,1.455
C15-C12,1.547
C1-H25,1.080
C1-H26,1.082
C2-H27,1.082
C4-H28,1.082
C6-H29,1.092
C6-H30,1.092
C7-H31,1.091
C7-H32,1.091
C8-H33,1.095
C8-H34,1.091
C10-H35,1.100
C11-H36,1.092
C11-H37,1.094
C12-H38,1.089
C13-H39,1.094
C13-H40,1.088
N14-H41,1.014
C15-H42,1.092
C16-H43,1.090
C16-H44,1.094
N17-H45,1.016
C18-H46,1.081
C23-H47,1.089
C23-H48,1.089
C24-H49,1.089
C24-H50,1.089
C24-H51,1.089

angle,value (degrees)
C1-C2-C3,123.6
C2-C3-C4,119.6
C2-C3-C21,120.8
C4-C3-C21,119.6
C3-C4-C5,122.0
C4-C5-C6,121.2
C4-C5-C18,118.5
C6-C5-C18,120.3
C5-C6-C7,113.8
C6-C7-C8,113.8
C7-C8-O9,107.8
C8-O9-C10,114.6
O9-C10-C11,107.0
O9-C10-N17,111.1

**C/C(=C\c1ccncc1)Cc1ccccc1**

bond,length (Å)
C1-C2,1.500
C2=C3,1.342
C3-C4,1.470
C4:C5,1.396
C5:C6,1.389
C6:N7,1.335
N7:C8,1.336
C8:C9,1.387
C2-C10,1.507
C10-C11,1.511
C11:C12,1.392
C12:C13,1.392
C13:C14,1.389
C14:C15,1.392
C15:C16,1.389
C9:C4,1.397
C16:C11,1.396
C1-H17,1.091
C1-H18,1.092
C1-H19,1.087
C3-H20,1.085
C5-H21,1.080
C6-H22,1.083
C8-H23,1.082
C9-H24,1.082
C10-H25,1.093
C10-H26,1.091
C12-H27,1.083
C13-H28,1.081
C14-H29,1.081
C15-H30,1.081
C16-H31,1.083

angle,value (degrees)
C1-C2-C3,125.1
C1-C2-C10,115.1
C3-C2-C10,119.9
C2-C3-C4,127.3
C3-C4-C5,123.5
C3-C4-C9,119.9
C5-C4-C9,116.6
C4-C5-C6,119.4
C5-C6-N7,124.1
C6-N7-C8,116.4
N7-C8-C9,123.9
C8-C9-C4,119.6
C2-C10-C11,111.9
C10-C11-C12,121.3

**CCN(C)C(=O)CB(O)O**

bond,length (Å)
C1-C2,1.519
C2-N3,1.458
N3-C4,1.448
N3-C5,1.351
C5=O6,1.237
C5-C7,1.513
C7-B8,1.589
B8-O9,1.366
B8-O10,1.348
C1-H11,1.088
C1-H12,1.090
C1-H13,1.089
C2-H14,1.091
C2-H15,1.086
C4-H16,1.083
C4-H17,1.092
C4-H18,1.090
C7-H19,1.091
C7-H20,1.095
O9-H21,0.960
O10-H22,0.977

angle,value (degrees)
C1-C2-N3,112.2
C2-N3-C4,116.5
C2-N3-C5,118.5
C4-N3-C5,125.0
N3-C5-O6,119.9
N3-C5-C7,118.6
O6-C5-C7,121.6
C5-C7-B8,115.0
C7-B8-O9,116.3
C7-B8-O10,123.3
O9-B8-O10,120.5

**CNC[C@@H]1CCCCN[C@@]1([N+](=O)[O-])S(=O)(=O)Nc1c(N)noc1N**

bond,length (Å)
C1-N2,1.455
N2-C3,1.452
C3-C4,1.532
C4-C5,1.535
C5-C6,1.523
C6-C7,1.523
C7-C8,1.523
C8-N9,1.458
N9-C10,1.379
C10-N11,1.587
N11=O12,1.220
N11-O13,1.215
C10-S14,1.884
S14=O15,1.427
S14=O16,1.430
S14-N17,1.642
N17-C18,1.407
C18:C19,1.426
C19-N20,1.377
C19:N21,1.307
N21:O22,1.432
O22:C23,1.327
C23-N24,1.364
C10-C4,1.529
C23:C18,1.363
C1-H25,1.097
C1-H26,1.087
C1-H27,1.090
N2-H28,1.013
C3-H29,1.099
C3-H30,1.090
C4-H31,1.091
C5-H32,1.089
C5-H33,1.090
C6-H34,1.094
C6-H35,1.091
C7-H36,1.092
C7-H37,1.091
C8-H38,1.094
C8-H39,1.089
N9-H40,1.006
N17-H41,1.011
N20-H42,1.008
N20-H43,1.010
N24-H44,1.006
N24-H45,1.009

angle,value (degrees)
C1-N2-C3,111.8
N2-C3-C4,109.5
C3-C4-C5,113.1
C3-C4-C10,111.0
C5-C4-C10,114.9
C4-C5-C6,116.8
C5-C6-C7,115.1
C6-C7-C8,113.8
C7-C8-N9,116.4
C8-N9-C10,127.5
N9-C10-N11,108.6
N9-C10-S14,111.5
N9-C10-C4,118.6
N11-C10-S14,101.3